**Enthalpies of isomers, computed (isolated molecules, 298.15 K)**

C4H7NO3S (±0.19 kcal/mol)

{"isomer": "C/C(=C\\[N+](=O)[O-])[S@@](C)=O", "relative_enthalpy_kcal_per_mol": 0.0}
{"isomer": "C/C(=C/[N+](=O)[O-])[S@@](C)=O", "relative_enthalpy_kcal_per_mol": 0.5}

C13H13F3O (±0.7 kcal/mol)

{"isomer": "O=C1CC[C@@H](C(F)(F)F)C[C@@H]1c1ccccc1", "relative_enthalpy_kcal_per_mol": 0.0}
{"isomer": "Cc1ccc([C@@H]2CC[C@@H](C(F)(F)F)C2=O)cc1", "relative_enthalpy_kcal_per_mol": 3.0}
{"isomer": "C=C(C)CC(=O)Cc1ccc(C(F)(F)F)cc1", "relative_enthalpy_kcal_per_mol": 17.9}
{"isomer": "C=CC[C@@H](CC=O)c1ccc(C(F)(F)F)cc1", "relative_enthalpy_kcal_per_mol": 26.2}
{"isomer": "CC#C[C@@H](CO)Cc1ccc(C(F)(F)F)cc1", "relative_enthalpy_kcal_per_mol": 43.8}